Distorted molecules: calculated positions (Å) and forces (kJ/mol/Å, ±0.9); atoms in the order of the SMILES, hydrogens last

CP(C)CC(=O)CC1CC1:

Energy above the relaxed shape: 61.3 kJ/mol

atom  x (Å)   y (Å)   z (Å)   Fx (kJ/mol/Å)  Fy (kJ/mol/Å)  Fz (kJ/mol/Å)
C1    -0.611  -3.559  -0.433  -2.0           0.7            0.1
P2    0.202   -1.917  -0.323  1.1            -0.2           -1.2
C3    1.256   -2.190  1.152   -0.4           1.6            -0.9
C4    -1.191  -0.989  0.488   2.0            1.6            1.4
C5    -0.735  0.412   0.799   -1.1           -2.8           0.5
O6    -0.277  0.700   1.884   -0.9           0.3            -0.4
C7    -0.847  1.419   -0.326  34.1           -10.9          4.0
C8    -0.011  2.646   -0.113  119.8          64.0           2.7
C9    0.405   3.455   -1.307  86.0           -5.1           108.0
C10   1.507   2.686   -0.493  -673.5         -508.3         -575.0
H11   -1.027  -3.868  0.527   -0.1           -0.3           -0.2
H12   0.120   -4.298  -0.757  0.8            -0.3           -0.1
H13   -1.408  -3.525  -1.175  1.0            -0.3           0.6
H14   0.700   -2.661  1.963   0.0            -0.3           0.8
H15   1.643   -1.234  1.502   -0.2           -1.2           0.0
H16   2.098   -2.823  0.876   0.5            -0.3           -0.1
H17   -1.493  -1.492  1.407   -0.8           -0.4           1.2
H18   -2.019  -0.973  -0.223  -1.6           -0.3           -1.4
H19   -0.570  0.922   -1.261  0.0            -1.2           0.0
H20   -1.909  1.671   -0.421  2.9            6.6            -0.2
H21   -0.214  3.187   0.799   -19.7          6.5            -2.7
H22   0.456   4.529   -1.203  -20.9          4.0            -2.1
H23   0.090   3.108   -2.281  28.8           -11.1          0.3
H24   1.772   1.723   -1.045  16.1           144.3          102.0
H25   2.151   3.136   0.038   428.1          313.7          362.9

COC(=O)C[SiH2]C(F)(F)F:

Energy above the relaxed shape: 59.6 kJ/mol

atom  x (Å)   y (Å)   z (Å)   Fx (kJ/mol/Å)  Fy (kJ/mol/Å)  Fz (kJ/mol/Å)
C1    0.647   -3.481  0.297   -391.3         651.9          648.8
O2    0.621   -2.167  -0.371  43.1           -72.1          -71.4
C3    0.136   -1.107  0.279   7.1            -62.6          18.3
O4    -0.293  -1.152  1.409   -4.6           0.5            10.6
C5    0.176   0.152   -0.536  1.1            -1.7           -4.2
Si6   -0.534  1.544   0.491   -0.8           -1.6           1.5
C7    -0.429  3.099   -0.637  0.7            0.6            1.5
F8    0.844   3.375   -0.992  0.8            0.3            -0.7
F9    -0.913  4.209   -0.053  -0.3           -0.1           0.1
F10   -1.116  2.937   -1.787  -1.0           -0.2           -1.4
H11   -0.424  -3.642  0.652   133.5          -33.7          -71.4
H12   1.013   -4.141  -0.286  241.8          -413.0         -397.8
H13   1.198   -3.293  1.276   -31.0          -68.8          -134.0
H14   1.203   0.360   -0.839  -0.5           -0.2           0.2
H15   -0.391  0.008   -1.457  0.8            0.1            0.2
H16   -1.957  1.356   0.796   0.3            0.3            -0.3
H17   0.271   1.849   1.678   0.3            0.3            0.0